**Conformers (calculated, gas phase, atoms numbered as in the SMILES, hydrogens last, machine-learned potential, ±0.1 kcal/mol)**

C[S@@](=O)[C@H](N[Si](C)(C)C)C(=O)O:

conformer: shape | energy above the lowest (kcal/mol)
1: C1-S2-C4-N5 69°; S2-C4-N5-Si6 96°; C4-N5-Si6-C7 177°; S2-C4-C10-O11 131°; C4-C10-O12-H27 15°; hydrogen bond N5-H···O11 2.16 Å; hydrogen bond O12-H···O3 1.71 Å | 0.00
2: C1-S2-C4-N5 72°; S2-C4-N5-Si6 -126°; C4-N5-Si6-C7 -179°; S2-C4-C10-O11 132°; C4-C10-O12-H27 14°; hydrogen bond O12-H···O3 1.70 Å | 2.29
3: C1-S2-C4-N5 -151°; S2-C4-N5-Si6 150°; C4-N5-Si6-C7 59°; S2-C4-C10-O11 -77°; C4-C10-O12-H27 4°; hydrogen bond N5-H···O3 2.14 Å | 4.33
4: C1-S2-C4-N5 -63°; S2-C4-N5-Si6 149°; C4-N5-Si6-C7 177°; S2-C4-C10-O11 112°; C4-C10-O12-H27 177° | 4.99

C[S@@](=O)[C@@H](Nc1ccc(C#N)cc1)C(=O)O:

1: C1-S2-C4-N5 67°; S2-C4-N5-C6 -115°; C4-N5-C6-C7 22°; S2-C4-C14-O15 -130°; C4-C14-O16-H26 -13°; hydrogen bond O16-H···O3 1.76 Å | 0.00
2: C1-S2-C4-N5 -81°; S2-C4-N5-C6 -145°; C4-N5-C6-C7 153°; S2-C4-C14-O15 69°; C4-C14-O16-H26 -2°; hydrogen bond N5-H···O3 1.98 Å | 1.24
3: C1-S2-C4-N5 -173°; S2-C4-N5-C6 -171°; C4-N5-C6-C7 -170°; S2-C4-C14-O15 130°; C4-C14-O16-H26 14°; hydrogen bond O16-H···O3 1.79 Å | 1.99
4: C1-S2-C4-N5 -76°; S2-C4-N5-C6 -159°; C4-N5-C6-C7 -19°; S2-C4-C14-O15 -109°; C4-C14-O16-H26 -179°; hydrogen bond N5-H···O3 2.03 Å | 2.36
5: C1-S2-C4-N5 174°; S2-C4-N5-C6 -69°; C4-N5-C6-C7 164°; S2-C4-C14-O15 81°; C4-C14-O16-H26 175° | 2.86

C[S@@](=O)[C@@H](Nc1ccc(N)cc1)C(=O)O:

1: C1-S2-C4-N5 67°; S2-C4-N5-C6 -118°; C4-N5-C6-C7 -157°; C8-C9-N10-H23 29°; S2-C4-C13-O14 -130°; hydrogen bond N5-H···O14 2.16 Å; hydrogen bond O15-H···O3 1.76 Å | 0.00
2: C1-S2-C4-N5 -80°; S2-C4-N5-C6 -142°; C4-N5-C6-C7 145°; C8-C9-N10-H23 -28°; S2-C4-C13-O14 67°; hydrogen bond N5-H···O3 2.01 Å | 0.48
3: C1-S2-C4-N5 -50°; S2-C4-N5-C6 -108°; C4-N5-C6-C7 -134°; C8-C9-N10-H23 29°; S2-C4-C13-O14 -115°; hydrogen bond N5-H···O14 2.20 Å | 2.09
4: C1-S2-C4-N5 -174°; S2-C4-N5-C6 -173°; C4-N5-C6-C7 -170°; C8-C9-N10-H23 30°; S2-C4-C13-O14 128°; hydrogen bond O15-H···O3 1.79 Å | 2.49
5: C1-S2-C4-N5 -177°; S2-C4-N5-C6 -93°; C4-N5-C6-C7 21°; C8-C9-N10-H23 27°; S2-C4-C13-O14 130°; hydrogen bond O15-H···O3 1.70 Å | 3.30

C[S@@](=O)[C@@H](Nc1ccc([N+](=O)[O-])cc1)C(=O)O:

1: C1-S2-C4-N5 67°; S2-C4-N5-C6 -113°; C4-N5-C6-C7 -161°; C8-C9-N10-O11 -179°; S2-C4-C15-O16 -129°; hydrogen bond O17-H···O3 1.77 Å | 0.00
2: C1-S2-C4-N5 -52°; S2-C4-N5-C6 -101°; C4-N5-C6-C7 33°; C8-C9-N10-O11 -1°; S2-C4-C15-O16 -116°; hydrogen bond N5-H···O16 2.18 Å | 0.86
3: C1-S2-C4-N5 -173°; S2-C4-N5-C6 -171°; C4-N5-C6-C7 12°; C8-C9-N10-O11 2°; S2-C4-C15-O16 130°; hydrogen bond O17-H···O3 1.80 Å | 2.01
4: C1-S2-C4-N5 -76°; S2-C4-N5-C6 -159°; C4-N5-C6-C7 -19°; C8-C9-N10-O11 1°; S2-C4-C15-O16 -110°; hydrogen bond N5-H···O3 2.03 Å | 2.27
5: C1-S2-C4-N5 -162°; S2-C4-N5-C6 -175°; C4-N5-C6-C7 16°; C8-C9-N10-O11 -1°; S2-C4-C15-O16 92°; hydrogen bond N5-H···O3 2.27 Å | 2.55